**Calculated proton affinities of COC(=O)C(c1ccccc1)c1ccccc1 (isolated molecules, 298.15 K, from a machine-learned potential, ±0.6 kcal/mol)**

| ion formed | atom | proton affinity (kcal/mol) |
| --- | --- | --- |
| COC(=[OH+])C(c1ccccc1)c1ccccc1 | O | 207.8 |
| C[OH+]C(=O)C(c1ccccc1)c1ccccc1 | O | 188.5 |